Electron affinities of radicals, calculated (gas phase, 298.15 K, ±0.02 eV)

radical: anion, electron affinity (eV)
- [C]#CCC(C=C)OC#N: [C-]#CCC(C=C)OC#N, 3.504